Computed effects of one substituent (gas phase, 298.15 K, machine-learned potential, ±0.6 kcal/mol)

**Bond dissociation enthalpy**

| substituent | molecule | product | bond dissociation enthalpy (kcal/mol) |
| --- | --- | --- | --- |
| acetamido | CC(=O)NC(NC(=O)c1ccccc1)C(C)(C)C | CC(=O)NC(NC(=O)c1c[c]ccc1)C(C)(C)C + [H] | 112.4 |
| aminomethyl | CC(C)(C)C(CN)NC(=O)c1ccccc1 | CC(C)(C)C(CN)NC(=O)c1c[c]ccc1 + [H] | 112.6 |
| tert-butyl | CC(C)(C)C(NC(=O)c1ccccc1)C(C)(C)C | CC(C)(C)C(NC(=O)c1c[c]ccc1)C(C)(C)C + [H] | 112.7 |
| methyl | CC(NC(=O)c1ccccc1)C(C)(C)C | CC(NC(=O)c1c[c]ccc1)C(C)(C)C + [H] | 112.7 |
| dimethylamino | CN(C)C(NC(=O)c1ccccc1)C(C)(C)C | CN(C)C(NC(=O)c1c[c]ccc1)C(C)(C)C + [H] | 112.7 |
| cyclopropyl | CC(C)(C)C(NC(=O)c1ccccc1)C1CC1 | CC(C)(C)C(NC(=O)c1c[c]ccc1)C1CC1 + [H] | 112.7 |
| amino | CC(C)(C)C(N)NC(=O)c1ccccc1 | CC(C)(C)C(N)NC(=O)c1c[c]ccc1 + [H] | 112.7 |
| H | CC(C)(C)CNC(=O)c1ccccc1 | CC(C)(C)CNC(=O)c1c[c]ccc1 + [H] | 112.7 |
| ethyl | CCC(NC(=O)c1ccccc1)C(C)(C)C | CCC(NC(=O)c1c[c]ccc1)C(C)(C)C + [H] | 112.7 |
| carboxy | CC(C)(C)C(NC(=O)c1ccccc1)C(=O)O | CC(C)(C)C(NC(=O)c1c[c]ccc1)C(=O)O + [H] | 112.7 |
| isopropyl | CC(C)C(NC(=O)c1ccccc1)C(C)(C)C | CC(C)C(NC(=O)c1c[c]ccc1)C(C)(C)C + [H] | 112.7 |
| vinyl | C=CC(NC(=O)c1ccccc1)C(C)(C)C | C=CC(NC(=O)c1c[c]ccc1)C(C)(C)C + [H] | 112.7 |
| methylthio | CSC(NC(=O)c1ccccc1)C(C)(C)C | CSC(NC(=O)c1c[c]ccc1)C(C)(C)C + [H] | 112.8 |
| methoxycarbonyl | COC(=O)C(NC(=O)c1ccccc1)C(C)(C)C | COC(=O)C(NC(=O)c1c[c]ccc1)C(C)(C)C + [H] | 112.8 |
| ethynyl | C#CC(NC(=O)c1ccccc1)C(C)(C)C | C#CC(NC(=O)c1c[c]ccc1)C(C)(C)C + [H] | 112.8 |
| mercapto | CC(C)(C)C(S)NC(=O)c1ccccc1 | CC(C)(C)C(S)NC(=O)c1c[c]ccc1 + [H] | 112.8 |
| acetoxy | CC(=O)OC(NC(=O)c1ccccc1)C(C)(C)C | CC(=O)OC(NC(=O)c1c[c]ccc1)C(C)(C)C + [H] | 112.8 |
| hydroxy | CC(C)(C)C(O)NC(=O)c1ccccc1 | CC(C)(C)C(O)NC(=O)c1c[c]ccc1 + [H] | 112.8 |
| acetyl | CC(=O)C(NC(=O)c1ccccc1)C(C)(C)C | CC(=O)C(NC(=O)c1c[c]ccc1)C(C)(C)C + [H] | 112.9 |
| methoxy | COC(NC(=O)c1ccccc1)C(C)(C)C | COC(NC(=O)c1c[c]ccc1)C(C)(C)C + [H] | 112.9 |
| formyl | CC(C)(C)C(C=O)NC(=O)c1ccccc1 | CC(C)(C)C(C=O)NC(=O)c1c[c]ccc1 + [H] | 112.9 |
| trifluoromethyl | CC(C)(C)C(NC(=O)c1ccccc1)C(F)(F)F | CC(C)(C)C(NC(=O)c1c[c]ccc1)C(F)(F)F + [H] | 112.9 |
| fluoro | CC(C)(C)C(F)NC(=O)c1ccccc1 | CC(C)(C)C(F)NC(=O)c1c[c]ccc1 + [H] | 112.9 |
| carbamoyl | CC(C)(C)C(NC(=O)c1ccccc1)C(N)=O | CC(C)(C)C(NC(=O)c1c[c]ccc1)C(N)=O + [H] | 112.9 |
| methylsulfonyl | CC(C)(C)C(NC(=O)c1ccccc1)S(C)(=O)=O | CC(C)(C)C(NC(=O)c1c[c]ccc1)S(C)(=O)=O + [H] | 112.9 |
| cyano | CC(C)(C)C(C#N)NC(=O)c1ccccc1 | CC(C)(C)C(C#N)NC(=O)c1c[c]ccc1 + [H] | 113.0 |
| chloro | CC(C)(C)C(Cl)NC(=O)c1ccccc1 | CC(C)(C)C(Cl)NC(=O)c1c[c]ccc1 + [H] | 113.0 |
| hydroxymethyl | CC(C)(C)C(CO)NC(=O)c1ccccc1 | CC(C)(C)C(CO)NC(=O)c1c[c]ccc1 + [H] | 113.0 |
| bromo | CC(C)(C)C(Br)NC(=O)c1ccccc1 | CC(C)(C)C(Br)NC(=O)c1c[c]ccc1 + [H] | 113.0 |
| nitro | CC(C)(C)C(NC(=O)c1ccccc1)[N+](=O)[O-] | CC(C)(C)C(NC(=O)c1c[c]ccc1)[N+](=O)[O-] + [H] | 113.0 |

| substituent | molecule | product | bond dissociation enthalpy (kcal/mol) |
| --- | --- | --- | --- |
| isopropenyl | C=C(C)C(O)(C#N)CS(C)(=O)=O | C=C(C)[C](O)C#N + [CH2]S(C)(=O)=O | 70.6 |
| 4-nitrophenyl | CS(=O)(=O)CC(O)(C#N)c1ccc([N+](=O)[O-])cc1 | [CH2]S(C)(=O)=O + N#C[C](O)c1ccc([N+](=O)[O-])cc1 | 70.7 |
| 4-chlorophenyl | CS(=O)(=O)CC(O)(C#N)c1ccc(Cl)cc1 | [CH2]S(C)(=O)=O + N#C[C](O)c1ccc(Cl)cc1 | 71.5 |
| methylsulfonyl | CS(=O)(=O)CC(O)(C#N)S(C)(=O)=O | [CH2]S(C)(=O)=O + CS(=O)(=O)[C](O)C#N | 80.8 |
| H | CS(=O)(=O)CC(O)C#N | [CH2]S(C)(=O)=O + N#C[CH]O | 81.2 |
| trifluoromethyl | CS(=O)(=O)CC(O)(C#N)C(F)(F)F | [CH2]S(C)(=O)=O + N#C[C](O)C(F)(F)F | 82.4 |

**Deprotonation enthalpy**

| substituent | molecule | product | deprotonation enthalpy (kcal/mol) |
| --- | --- | --- | --- |
| nitro | CC(CC=O)[N+](=O)[O-] | C[C-](CC=O)[N+](=O)[O-] | 347.1 |
| formyl | CC(C=O)CC=O | C[C-](C=O)CC=O | 353.7 |
| carboxy | CC(CC=O)C(=O)O | C[C-](CC=O)C(=O)O | 359.3 |
| acetyl | CC(=O)C(C)CC=O | CC(=O)[C-](C)CC=O | 359.5 |
| methylsulfonyl | CC(CC=O)S(C)(=O)=O | C[C-](CC=O)S(C)(=O)=O | 360.9 |
| methoxycarbonyl | COC(=O)C(C)CC=O | COC(=O)[C-](C)CC=O | 362.5 |
| cyano | CC(C#N)CC=O | C[C-](C#N)CC=O | 364.2 |
| carbamoyl | CC(CC=O)C(N)=O | C[C-](CC=O)C(N)=O | 366.0 |